## Calculated electron affinities of radicals (gas phase, 298.15 K, machine-learned potential, ±3 kJ/mol)

radical	anion	electron affinity (kJ/mol)
CC12C[N]NC1CC(CCCC1CCC1)N2	CC12C[N-]NC1CC(CCCC1CCC1)N2	25.2
CC12CN[N]C1CC(CCCC1CCC1)N2	CC12CN[N-]C1CC(CCCC1CCC1)N2	30.4
CC12CNNC1CC(CCCC1CCC1)[N]2	CC12CNNC1CC(CCCC1CCC1)[N-]2	123.5
CC12NCCC1[C](S(N)(=O)=O)N([Si](C)(C)C)CS2	CC12NCCC1[C-](S(N)(=O)=O)N([Si](C)(C)C)CS2	196.6
CC1C(C#Cc2ncoc2[O])CC1(Cl)P(C)C	CC1C(C#Cc2ncoc2[O-])CC1(Cl)P(C)C	239.4
CC12NCCC1C(S([NH])(=O)=O)N([Si](C)(C)C)CS2	CC12NCCC1C(S([NH-])(=O)=O)N([Si](C)(C)C)CS2	349.5